Computed positions (Å) and forces (eV/Å, ±0.009), a distorted molecule. Atoms in the order of the SMILES, hydrogens last

**NC/C=C/C=C/C=C\C(N)=O**

Energy above the relaxed shape: 6.675 eV

{"atoms": ["N", "C", "C", "C", "C", "C", "C", "C", "C", "N", "O", "H", "H", "H", "H", "H", "H", "H", "H", "H", "H", "H", "H"],
 "positions": [[1.556, -2.239, 4.102], [0.338, -2.265, 3.383], [0.259, -0.96, 2.583], [-0.118, -0.649, 1.52], [0.128, 0.415, 0.657], [-0.112, 0.581, -0.697], [-0.173, 1.903, -1.486], [-0.379, 2.317, -2.676], [-0.813, 1.133, -3.876], [-0.708, 1.702, -5.049], [-0.737, -0.101, -3.451], [1.656, -2.943, 4.767], [2.332, -2.394, 3.377], [-0.364, -2.115, 4.266], [0.094, -2.914, 2.772], [0.618, 0.092, 3.27], [-0.104, -1.64, 0.927], [0.166, 1.372, 1.326], [-0.399, -0.392, -1.259], [-0.069, 2.735, -0.888], [-0.357, 3.253, -2.962], [-0.843, 2.725, -5.157], [-1.125, 1.239, -5.715]],
 "forces": [[3.547, 0.375, -3.092], [-0.229, 8.989, 6.411], [5.193, 1.346, 17.073], [-2.587, -2.997, -15.23], [-1.579, 5.995, -0.492], [-0.852, -1.736, -0.813], [0.856, -2.871, 4.561], [-2.417, -7.485, -4.704], [3.763, -1.755, 7.771], [0.958, 3.622, 1.255], [-1.349, 4.856, -3.249], [-0.058, -1.446, 1.139], [-1.074, 0.338, 1.735], [-0.187, -0.579, -1.578], [-2.039, -7.204, -5.332], [-0.78, -3.023, -1.284], [-1.226, 0.974, -0.074], [0.557, -1.089, -1.482], [0.685, 1.94, 0.826], [0.763, 1.566, 2.057], [0.012, 4.629, -1.239], [0.265, -1.3, 0.654], [-2.224, -3.145, -4.915]]}

Bond to hydrogen, length, relaxed length, force on H away from its neighbour:
N1–H12 0.974 1.011 1.818
N1–H13 1.073 1.012 -1.997
C2–H14 1.138 1.092 -1.185
C2–H15 0.924 1.096 9.123
C3–H16 1.307 1.085 -3.323
C4–H17 1.155 1.086 -0.813
C5–H18 1.168 1.086 -1.723
C6–H19 1.160 1.080 -2.197
C7–H20 1.030 1.086 2.537
C8–H21 0.979 1.083 4.788
N10–H22 1.038 1.001 -1.384
N10–H23 0.912 1.003 6.203